# Isomers, calculated (gas phase, 298.15 K)

## C9H7N3O (±2 kJ/mol)

{"isomer": "c1cncc(Oc2cccnn2)c1", "enthalpy_above_the_lowest_of_these_kj_per_mol": 57}
{"isomer": "O/N=C\\c1ncc2ccccc2n1", "enthalpy_above_the_lowest_of_these_kj_per_mol": 35}
{"isomer": "CC(=O)c1cnc2ccnnc2c1", "enthalpy_above_the_lowest_of_these_kj_per_mol": 0}

## C8H15Cl (±0.8 kJ/mol)

{"isomer": "CC[C@H]1CCCC[C@@H]1Cl", "enthalpy_above_the_lowest_of_these_kj_per_mol": 2}
{"isomer": "CC[C@H]1CCCC[C@H]1Cl", "enthalpy_above_the_lowest_of_these_kj_per_mol": 0}